**Deprotonation enthalpies, computed (isolated molecules, 298.15 K, ±0.5 kcal/mol)**

C=CCCCN

ion formed: atom; deprotonation enthalpy (kcal/mol)
C=CCCC[NH-]: N; 393.9

NC=CP

[NH-]C=CP: N; 360.6

C#CC1C=C1C(F)(F)F

[C-]#CC1C=C1C(F)(F)F: C; 372.5

O=CCCC(=O)C(=O)O

O=CCCC(=O)C(=O)[O-]: O; 331.4
O=CC[CH-]C(=O)C(=O)O: C; 332.0

COc1nnc(NN)s1

COc1nnc([N-]N)s1: N; 348.7
COc1nnc(N[NH-])s1: N; 368.4

C=C(C(N)=O)C1CC1

C=C(C([NH-])=O)C1CC1: N; 357.9

NC(=O)C1CCCSC1

[NH-]C(=O)C1CCCSC1: N; 354.8
NC(=O)[C-]1CCCSC1: C; 368.1

CC(=O)C=C(O)C1CO1

CC(=O)C=C([O-])C1CO1: O; 339.9